# Reaction enthalpies from bond strengths (calculated, isolated molecules, 298.15 K, bond dissociation enthalpies in kJ/mol, ±2 kJ/mol)

FCC=CCF + BrBr -> Br + FCC=C(Br)CF: ΔH -42.5 kJ/mol
  broken: H-C in FCC=CCF 465.9, Br-Br in BrBr 192.5
  formed: H-Br in Br 364.7, C-Br in FCC=C(Br)CF 336.2

N#CCC=CCC(F)(F)F + ClCl -> N#CCCl + FC(F)(F)CC=CCl: ΔH -60.4 kJ/mol
  broken: C-C in N#CCC=CCC(F)(F)F 394.1, Cl-Cl in ClCl 242.0
  formed: C-Cl in N#CCCl 297.3, C-Cl in FC(F)(F)CC=CCl 399.2

NC(=O)CC=CC[N+](=O)[O-] + Cl -> NC(=O)CC=CCl + C[N+](=O)[O-]: ΔH 36.2 kJ/mol
  broken: C-C in NC(=O)CC=CC[N+](=O)[O-] 430.2, Cl-H in Cl 431.1
  formed: C-Cl in NC(=O)CC=CCl 402.4, C-H in C[N+](=O)[O-] 422.7